Calculated bond strengths (isolated molecules, 298.15 K, ±0.02 eV)

OCc1cccc(C2CC2)n1:

| bond | radicals formed | bond dissociation enthalpy (eV) |
| --- | --- | --- |
| C-H | OCc1cc[c]c(C2CC2)n1 + [H] | 4.936 |
| C-H | OCc1[c]ccc(C2CC2)n1 + [H] | 4.936 |
| C-H | OCc1c[c]cc(C2CC2)n1 + [H] | 4.864 |
| C-C | OCc1ccc[c]n1 + [CH]1CC1 | 4.857 |
| C-H | OCc1cccc(C2[CH]C2)n1 + [H] | 4.723 |
| O-H | [O]Cc1cccc(C2CC2)n1 + [H] | 4.617 |
| C-H | OCc1cccc([C]2CC2)n1 + [H] | 4.361 |
| C-C | [CH2]O + [c]1cccc(C2CC2)n1 | 4.309 |
| C-O | [OH] + [CH2]c1cccc(C2CC2)n1 | 3.673 |
| C-H | O[CH]c1cccc(C2CC2)n1 + [H] | 3.462 |

OCc1cccc(Cc2ccccc2)n1:

| bond | radicals formed | bond dissociation enthalpy (eV) |
| --- | --- | --- |
| C-H | OCc1cc[c]c(Cc2ccccc2)n1 + [H] | 4.932 |
| C-H | OCc1[c]ccc(Cc2ccccc2)n1 + [H] | 4.926 |
| C-H | OCc1cccc(Cc2cc[c]cc2)n1 + [H] | 4.896 |
| C-H | OCc1cccc(Cc2c[c]ccc2)n1 + [H] | 4.881 |
| C-H | OCc1cccc(Cc2[c]cccc2)n1 + [H] | 4.876 |
| C-H | OCc1c[c]cc(Cc2ccccc2)n1 + [H] | 4.847 |
| O-H | [O]Cc1cccc(Cc2ccccc2)n1 + [H] | 4.618 |
| C-C | [CH2]O + [c]1cccc(Cc2ccccc2)n1 | 4.238 |
| C-C | [CH2]c1cccc(CO)n1 + [c]1ccccc1 | 3.965 |
| C-C | OCc1ccc[c]n1 + [CH2]c1ccccc1 | 3.836 |
| C-O | [OH] + [CH2]c1cccc(Cc2ccccc2)n1 | 3.664 |
| C-H | OCc1cccc([CH]c2ccccc2)n1 + [H] | 3.568 |
| C-H | O[CH]c1cccc(Cc2ccccc2)n1 + [H] | 3.452 |

Oc1cccc(-c2ccccc2)n1:

| bond | radicals formed | bond dissociation enthalpy (eV) |
| --- | --- | --- |
| C-C | Oc1ccc[c]n1 + [c]1ccccc1 | 4.999 |
| C-H | Oc1[c]ccc(-c2ccccc2)n1 + [H] | 4.997 |
| C-O | [OH] + [c]1cccc(-c2ccccc2)n1 | 4.969 |
| C-H | Oc1cc[c]c(-c2ccccc2)n1 + [H] | 4.916 |
| C-H | Oc1cccc(-c2cc[c]cc2)n1 + [H] | 4.896 |
| C-H | Oc1cccc(-c2c[c]ccc2)n1 + [H] | 4.887 |
| C-H | Oc1c[c]cc(-c2ccccc2)n1 + [H] | 4.879 |
| C-H | Oc1cccc(-c2[c]cccc2)n1 + [H] | 4.838 |
| O-H | [O]c1cccc(-c2ccccc2)n1 + [H] | 4.181 |

Oc1cccc(Br)n1:

| bond | radicals formed | bond dissociation enthalpy (eV) |
| --- | --- | --- |
| C-H | Oc1cc[c]c(Br)n1 + [H] | 5.026 |
| C-H | Oc1[c]ccc(Br)n1 + [H] | 5.019 |
| C-O | [OH] + Brc1ccc[c]n1 | 5.018 |
| C-H | Oc1c[c]cc(Br)n1 + [H] | 4.892 |
| O-H | [O]c1cccc(Br)n1 + [H] | 4.178 |
| C-Br | Oc1ccc[c]n1 + [Br] | 3.399 |

Oc1cccc(C(F)(F)F)n1:

| bond | radicals formed | bond dissociation enthalpy (eV) |
| --- | --- | --- |
| C-F | Oc1cccc([C](F)F)n1 + [F] | 5.096 |
| C-H | Oc1cc[c]c(C(F)(F)F)n1 + [H] | 5.025 |
| C-H | Oc1[c]ccc(C(F)(F)F)n1 + [H] | 5.007 |
| C-O | [OH] + FC(F)(F)c1ccc[c]n1 | 4.983 |
| C-H | Oc1c[c]cc(C(F)(F)F)n1 + [H] | 4.912 |
| C-C | Oc1ccc[c]n1 + F[C](F)F | 4.530 |
| O-H | [O]c1cccc(C(F)(F)F)n1 + [H] | 4.268 |

Oc1cccc(Cc2ccccc2)n1:

| bond | radicals formed | bond dissociation enthalpy (eV) |
| --- | --- | --- |
| C-H | Oc1[c]ccc(Cc2ccccc2)n1 + [H] | 4.994 |
| C-O | [OH] + [c]1cccc(Cc2ccccc2)n1 | 4.976 |
| C-H | Oc1cc[c]c(Cc2ccccc2)n1 + [H] | 4.966 |
| C-H | Oc1cccc(Cc2cc[c]cc2)n1 + [H] | 4.894 |
| C-H | Oc1cccc(Cc2c[c]ccc2)n1 + [H] | 4.878 |
| C-H | Oc1cccc(Cc2[c]cccc2)n1 + [H] | 4.877 |
| C-H | Oc1c[c]cc(Cc2ccccc2)n1 + [H] | 4.874 |
| O-H | [O]c1cccc(Cc2ccccc2)n1 + [H] | 4.137 |
| C-C | [CH2]c1cccc(O)n1 + [c]1ccccc1 | 3.949 |
| C-C | Oc1ccc[c]n1 + [CH2]c1ccccc1 | 3.830 |
| C-H | Oc1cccc([CH]c2ccccc2)n1 + [H] | 3.540 |

Oc1cccc(O)n1:

| bond | radicals formed | bond dissociation enthalpy (eV) |
| --- | --- | --- |
| C-H | Oc1[c]ccc(O)n1 + [H] | 5.051 |
| C-O | [OH] + Oc1ccc[c]n1 | 4.998 |
| C-H | Oc1c[c]cc(O)n1 + [H] | 4.895 |
| O-H | [O]c1cccc(O)n1 + [H] | 4.020 |

Oc1cccc(S)n1:

| bond | radicals formed | bond dissociation enthalpy (eV) |
| --- | --- | --- |
| C-H | Oc1[c]ccc(S)n1 + [H] | 5.022 |
| C-H | Oc1cc[c]c(S)n1 + [H] | 4.998 |
| C-O | [OH] + Sc1ccc[c]n1 | 4.995 |
| C-H | Oc1c[c]cc(S)n1 + [H] | 4.886 |
| O-H | [O]c1cccc(S)n1 + [H] | 4.114 |
| C-S | Oc1ccc[c]n1 + [SH] | 3.719 |
| S-H | Oc1cccc([S])n1 + [H] | 3.679 |